Isomers (computed, gas phase, 298.15 K)

**C4H7BrO2S (±0.18 kcal/mol)**

isomer	relative enthalpy (kcal/mol)
C[S@@](=O)[C@@H](Br)CC=O	0.0
C[S@@](=O)[C@H](Br)CC=O	0.5

**C8H12O (±0.4 kcal/mol)**

isomer	relative enthalpy (kcal/mol)
CCc1ccc(CC)o1	0.0
CC(=O)C[C@@H]1C=C(C)C1	22.3
C=C[C@@H]1CO[C@@H](C=C)C1	29.1
C1=C[C@@H](C2CCC2)CO1	31.2
CC(=O)[C@@H]1C=C1C(C)C	41.8
CC#CCOCC1CC1	63.2

**C9H9NO2 (±0.5 kcal/mol)**

isomer	relative enthalpy (kcal/mol)
NC(=O)CC(=O)c1ccccc1	0.0
CNC(=O)c1cccc(C=O)c1	9.1
NC(=O)/C=C/c1cccc(O)c1	10.2
Nc1cccc(C(=O)CC=O)c1	19.6
NCC(=O)c1cccc(C=O)c1	21.3